# Bond dissociation enthalpy by substituent (computed, gas phase, 298.15 K, from a machine-learned potential, ±0.03 eV)

substituent	molecule	product	bond dissociation enthalpy (eV)
acetyl	CC(=O)c1cccc(S(=O)(=O)NCC(C)C)c1	CC(=O)c1cccc(S([NH])(=O)=O)c1 + [CH2]C(C)C	3.933
trifluoromethyl	CC(C)CNS(=O)(=O)c1cccc(C(F)(F)F)c1	[CH2]C(C)C + [NH]S(=O)(=O)c1cccc(C(F)(F)F)c1	3.947
carboxy	CC(C)CNS(=O)(=O)c1cccc(C(=O)O)c1	[CH2]C(C)C + [NH]S(=O)(=O)c1cccc(C(=O)O)c1	3.938
methoxy	COc1cccc(S(=O)(=O)NCC(C)C)c1	COc1cccc(S([NH])(=O)=O)c1 + [CH2]C(C)C	3.922
methyl	Cc1cccc(S(=O)(=O)NCC(C)C)c1	Cc1cccc(S([NH])(=O)=O)c1 + [CH2]C(C)C	3.918